**Reaction enthalpies from bond strengths, calculated (isolated molecules, 298.15 K, bond dissociation enthalpies in kcal/mol, from a machine-learned potential, ±0.6 kcal/mol)**

OCCCC(O)=Cc1ccccc1 + OO -> OC=C(O)CCCO + Oc1ccccc1: ΔH -49.1 kcal/mol
  broken: C-C in OCCCC(O)=Cc1ccccc1 119.3, O-O in OO 50.1
  formed: C-O in OC=C(O)CCCO 107.2, C-O in Oc1ccccc1 111.3